Calculated bond lengths and angles (isolated molecules, atoms numbered as in the SMILES, hydrogens last)

CC(=O)O[C@@H](CC(F)(F)F)C(C)=O

bond,length (Å)
C1-C2,1.496
C2=O3,1.201
C2-O4,1.357
O4-C5,1.431
C5-C6,1.513
C6-C7,1.504
C7-F8,1.341
C7-F9,1.337
C7-F10,1.339
C5-C11,1.529
C11-C12,1.502
C11=O13,1.209
C1-H14,1.089
C1-H15,1.087
C1-H16,1.084
C5-H17,1.093
C6-H18,1.088
C6-H19,1.088
C12-H20,1.090
C12-H21,1.090
C12-H22,1.085

angle,value (degrees)
C1-C2-O3,126.0
C1-C2-O4,110.5
O3-C2-O4,123.5
C2-O4-C5,116.8
O4-C5-C6,108.9
O4-C5-C11,109.7
C6-C5-C11,111.9
C5-C6-C7,112.9
C6-C7-F8,112.7
C6-C7-F9,110.9
C6-C7-F10,111.6
F8-C7-F9,107.1
F8-C7-F10,106.9
F9-C7-F10,107.4

CC(=O)O[C@@H](CC(F)(F)F)C(F)(F)F

bond,length (Å)
C1-C2,1.494
C2=O3,1.198
C2-O4,1.367
O4-C5,1.418
C5-C6,1.517
C6-C7,1.507
C7-F8,1.338
C7-F9,1.337
C7-F10,1.336
C5-C11,1.519
C11-F12,1.329
C11-F13,1.335
C11-F14,1.337
C1-H15,1.088
C1-H16,1.087
C1-H17,1.083
C5-H18,1.090
C6-H19,1.088
C6-H20,1.089

angle,value (degrees)
C1-C2-O3,126.7
C1-C2-O4,109.9
O3-C2-O4,123.3
C2-O4-C5,116.4
O4-C5-C6,109.4
O4-C5-C11,107.3
C6-C5-C11,110.9
C5-C6-C7,112.3
C6-C7-F8,112.5
C6-C7-F9,111.4
C6-C7-F10,110.6
F8-C7-F9,107.2
F8-C7-F10,107.4
F9-C7-F10,107.5

CC(=O)O[C@@H](CC(F)(F)F)[C@@H]1CO1

bond,length (Å)
C1-C2,1.497
C2=O3,1.203
C2-O4,1.352
O4-C5,1.438
C5-C6,1.524
C6-C7,1.505
C7-F8,1.339
C7-F9,1.341
C7-F10,1.336
C5-C11,1.496
C11-C12,1.459
C12-O13,1.430
O13-C11,1.423
C1-H14,1.088
C1-H15,1.087
C1-H16,1.084
C5-H17,1.089
C6-H18,1.088
C6-H19,1.089
C11-H20,1.085
C12-H21,1.083
C12-H22,1.081

angle,value (degrees)
C1-C2-O3,126.0
C1-C2-O4,110.8
O3-C2-O4,123.3
C2-O4-C5,115.7
O4-C5-C6,107.8
O4-C5-C11,105.9
C6-C5-C11,114.1
C5-C6-C7,114.3
C6-C7-F8,112.0
C6-C7-F9,112.5
C6-C7-F10,110.8
F8-C7-F9,107.0
F8-C7-F10,107.4
F9-C7-F10,106.9

CC(=O)O[C@@H](CC(F)(F)F)c1ccc(C#N)cc1

bond,length (Å)
C1-C2,1.497
C2=O3,1.202
C2-O4,1.355
O4-C5,1.437
C5-C6,1.520
C6-C7,1.508
C7-F8,1.340
C7-F9,1.334
C7-F10,1.338
C5-C11,1.507
C11:C12,1.395
C12:C13,1.386
C13:C14,1.397
C14-C15,1.435
C15#N16,1.158
C14:C17,1.395
C17:C18,1.388
C18:C11,1.391
C1-H19,1.084
C1-H20,1.089
C1-H21,1.087
C5-H22,1.089
C6-H23,1.089
C6-H24,1.089
C12-H25,1.082
C13-H26,1.080
C17-H27,1.080
C18-H28,1.081

angle,value (degrees)
C1-C2-O3,126.2
C1-C2-O4,110.8
O3-C2-O4,123.1
C2-O4-C5,115.0
O4-C5-C6,106.6
O4-C5-C11,110.4
C6-C5-C11,111.6
C5-C6-C7,113.8
C6-C7-F8,111.3
C6-C7-F9,113.2
C6-C7-F10,110.4
F8-C7-F9,107.2
F8-C7-F10,107.3
F9-C7-F10,107.3